Conformers (calculated, gas phase, atoms numbered as in the SMILES, hydrogens last, ±0.1 kcal/mol):

**O=C(N[C@@H]1CC[C@@H]2OCc3nnccc3[C@H]2C1)C1CC1**

conformer  shape                                                                                                                energy above the lowest (kcal/mol)
1          O1-C2-N3-C4 -4°; C2-N3-C4-C5 -163°; O1-C2-C18-C19 36°; N3 on C4 axial; O8 on C7 equatorial; C15 on C16 equatorial    0.00
2          O1-C2-N3-C4 -1°; C2-N3-C4-C5 -164°; O1-C2-C18-C19 32°; N3 on C4 axial; O8 on C7 equatorial; C15 on C16 equatorial    0.01
3          O1-C2-N3-C4 -2°; C2-N3-C4-C5 -78°; O1-C2-C18-C19 -33°; N3 on C4 axial; O8 on C7 equatorial; C15 on C16 equatorial    1.16
4          O1-C2-N3-C4 -5°; C2-N3-C4-C5 -164°; O1-C2-C18-C19 -150°; N3 on C4 axial; O8 on C7 equatorial; C15 on C16 equatorial  3.06
5          O1-C2-N3-C4 -7°; C2-N3-C4-C5 -77°; O1-C2-C18-C19 -148°; N3 on C4 axial; O8 on C7 equatorial; C15 on C16 equatorial   4.22

**O=C(N[C@@H]1CC[C@H]2OCc3nnccc3[C@@H]2C1)C1CC1**

conformer  shape                                                                                                                    energy above the lowest (kcal/mol)
1          O1-C2-N3-C4 3°; C2-N3-C4-C5 -163°; O1-C2-C18-C19 33°; N3 on C4 equatorial; O8 on C7 equatorial; C15 on C16 equatorial    0.00
2          O1-C2-N3-C4 -2°; C2-N3-C4-C5 -103°; O1-C2-C18-C19 32°; N3 on C4 equatorial; O8 on C7 equatorial; C15 on C16 equatorial   0.91
3          O1-C2-N3-C4 2°; C2-N3-C4-C5 63°; O1-C2-C18-C19 32°; N3 on C4 equatorial; O8 on C7 equatorial; C15 on C16 equatorial      1.70
4          O1-C2-N3-C4 2°; C2-N3-C4-C5 -161°; O1-C2-C18-C19 144°; N3 on C4 equatorial; O8 on C7 equatorial; C15 on C16 equatorial   3.16
5          O1-C2-N3-C4 3°; C2-N3-C4-C5 -162°; O1-C2-C18-C19 -138°; N3 on C4 equatorial; O8 on C7 equatorial; C15 on C16 equatorial  3.18

**O=C(N[C@@H]1CC[C@H]2OCc3nnccc3[C@H]2C1)C1CC1**

conformer  shape                                                                                                                energy above the lowest (kcal/mol)
1          O1-C2-N3-C4 1°; C2-N3-C4-C5 -164°; O1-C2-C18-C19 -34°; N3 on C4 equatorial; O8 on C7 equatorial; C15 on C16 axial    0.00
2          O1-C2-N3-C4 -5°; C2-N3-C4-C5 -77°; O1-C2-C18-C19 36°; N3 on C4 equatorial; O8 on C7 equatorial; C15 on C16 axial     1.84
3          O1-C2-N3-C4 1°; C2-N3-C4-C5 63°; O1-C2-C18-C19 -32°; N3 on C4 equatorial; O8 on C7 equatorial; C15 on C16 axial      2.68
4          O1-C2-N3-C4 -2°; C2-N3-C4-C5 -162°; O1-C2-C18-C19 -146°; N3 on C4 equatorial; O8 on C7 equatorial; C15 on C16 axial  3.17

**O=C(N[C@@H]1CC[C@@H]2S[C@@H]2C1)[C@@]1(B(O)O)Cc2cnccc2CO1**

conformer  shape                                                                                                                                                                energy above the lowest (kcal/mol)
1          O1-C2-N3-C4 -10°; C2-N3-C4-C5 -89°; O1-C2-C11-B12 -59°; C2-C11-B12-O13 -141°; C11-B12-O13-H34 8°; hydrogen bond O13-H···O23 2.22 Å; hydrogen bond O14-H···O1 2.00 Å  0.00
2          O1-C2-N3-C4 0°; C2-N3-C4-C5 -145°; O1-C2-C11-B12 -58°; C2-C11-B12-O13 42°; C11-B12-O13-H34 -9°; hydrogen bond O13-H···O1 1.99 Å; hydrogen bond O14-H···O23 2.21 Å    0.51
3          O1-C2-N3-C4 0°; C2-N3-C4-C5 -111°; O1-C2-C11-B12 -58°; C2-C11-B12-O13 -131°; C11-B12-O13-H34 3°; hydrogen bond O14-H···O1 1.96 Å                                     4.69
4          O1-C2-N3-C4 0°; C2-N3-C4-C5 57°; O1-C2-C11-B12 -61°; C2-C11-B12-O13 42°; C11-B12-O13-H34 -8°; hydrogen bond O13-H···O1 2.01 Å; hydrogen bond O14-H···O23 2.22 Å      6.05
5          O1-C2-N3-C4 2°; C2-N3-C4-C5 -77°; O1-C2-C11-B12 -55°; C2-C11-B12-O13 105°; C11-B12-O13-H34 -176°                                                                     11.06

**O=C(N[C@@H]1CC[C@@H]2S[C@@H]2C1)[C@]1(B(O)O)Cc2cnccc2CO1**

conformer  shape                                                                                                                                                                                              energy above the lowest (kcal/mol)
1          O1-C2-N3-C4 2°; C2-N3-C4-C5 -155°; O1-C2-C11-B12 53°; C2-C11-B12-O13 142°; C11-B12-O13-H34 179°; hydrogen bond O14-H···O1 1.86 Å                                                                   0.00
2          O1-C2-N3-C4 2°; C2-N3-C4-C5 -134°; O1-C2-C11-B12 54°; C2-C11-B12-O13 -40°; C11-B12-O13-H34 9°; hydrogen bond O13-H···O1 1.86 Å                                                                     0.19
3          O1-C2-N3-C4 4°; C2-N3-C4-C5 -150°; O1-C2-C11-B12 61°; C2-C11-B12-O13 139°; C11-B12-O13-H34 -4°; hydrogen bond O13-H···O23 2.21 Å; hydrogen bond O14-H···O1 2.01 Å                                  2.72
4          O1-C2-N3-C4 -4°; C2-N3-C4-C5 62°; O1-C2-C11-B12 62°; C2-C11-B12-O13 139°; C11-B12-O13-H34 -4°; hydrogen bond N3-H···O23 2.11 Å; hydrogen bond O13-H···O23 2.21 Å; hydrogen bond O14-H···O1 2.02 Å  4.64
5          O1-C2-N3-C4 -6°; C2-N3-C4-C5 61°; O1-C2-C11-B12 51°; C2-C11-B12-O13 73°; C11-B12-O13-H34 -177°; hydrogen bond N3-H···O23 2.04 Å                                                                    9.91

**O=C(N[C@@H]1CCC[C@@H]([C@H](O)[N+](=O)[O-])C1)c1ccnc2nccnc12**

conformer  shape                                                                                                                                                                                                energy above the lowest (kcal/mol)
1          O1-C2-N3-C4 -4°; C2-N3-C4-C5 150°; C7-C8-C9-O10 -161°; C8-C9-O10-H35 -23°; C8-C9-N11-O12 98°; N3 on C4 axial; C9 on C8 equatorial; hydrogen bond N3-H···N23 1.88 Å; hydrogen bond O10-H···O1 2.12 Å  0.00
2          O1-C2-N3-C4 0°; C2-N3-C4-C5 -77°; C7-C8-C9-O10 -63°; C8-C9-O10-H35 -65°; C8-C9-N11-O12 80°; hydrogen bond N3-H···N23 1.92 Å                                                                          3.87
3          O1-C2-N3-C4 0°; C2-N3-C4-C5 -163°; C7-C8-C9-O10 -168°; C8-C9-O10-H35 -74°; C8-C9-N11-O12 -86°; hydrogen bond N3-H···N23 1.92 Å                                                                       4.47
4          O1-C2-N3-C4 2°; C2-N3-C4-C5 -162°; C7-C8-C9-O10 -63°; C8-C9-O10-H35 -66°; C8-C9-N11-O12 -98°; hydrogen bond N3-H···N23 1.93 Å                                                                        4.59
5          O1-C2-N3-C4 0°; C2-N3-C4-C5 -80°; C7-C8-C9-O10 65°; C8-C9-O10-H35 -94°; C8-C9-N11-O12 -71°; hydrogen bond N3-H···N23 1.94 Å; hydrogen bond O10-H···O13 2.02 Å                                        4.72